Distorted molecules: calculated positions (Å) and forces (eV/Å, ±0.009); atoms in the order of the SMILES, hydrogens last

CSC/C=C/Oc1ccccc1:

Energy above the relaxed shape: 0.424 eV

24
positions, forces
C 0.409 2.860 -2.852 -1.461 -0.642 -0.721
S 1.847 2.066 -3.523 0.555 -0.062 -0.578
C 1.626 0.406 -2.885 -2.393 -0.088 1.505
C 1.700 0.381 -1.374 -0.924 -0.360 -0.349
C 0.623 0.172 -0.608 -0.642 -0.412 -0.220
O 0.664 0.256 0.766 0.673 0.278 -0.588
C -0.159 -0.532 1.495 -0.967 -0.394 0.475
C -0.738 -1.729 1.054 1.997 2.031 -1.747
C -1.566 -2.418 1.848 -1.591 -3.165 0.056
C -1.814 -2.053 3.136 -1.447 0.547 1.949
C -1.262 -0.849 3.589 -0.755 -0.459 1.171
C -0.468 -0.084 2.781 1.072 0.150 -0.439
H 0.425 2.818 -1.774 -0.168 0.029 0.253
H -0.550 2.391 -3.269 1.285 0.622 0.671
H 0.456 3.888 -3.191 -0.043 0.167 0.034
H 2.357 -0.237 -3.288 0.907 -0.521 -0.673
H 0.603 -0.005 -3.149 1.079 0.520 -0.105
H 2.643 0.537 -0.919 0.753 0.270 0.419
H -0.384 -0.075 -1.006 0.757 0.310 0.142
H -0.496 -2.074 0.066 -0.023 -0.177 -0.222
H -1.990 -3.365 1.440 0.258 0.853 0.454
H -2.552 -2.585 3.803 1.101 0.435 -0.954
H -1.479 -0.501 4.607 0.129 -0.199 -0.490
H 0.041 0.787 3.159 -0.153 0.265 -0.046

Bond to hydrogen, length, relaxed length, force on H away from its neighbour:
C1–H13 1.079 1.088 0.249
C1–H14 1.146 1.089 -1.574
C1–H15 1.083 1.087 0.146
C3–H16 1.054 1.090 1.205
C3–H17 1.134 1.091 -1.138
C4–H18 1.059 1.082 0.891
C5–H19 1.111 1.085 -0.806
C8–H20 1.074 1.081 0.256
C9–H21 1.115 1.081 -0.989
C10–H22 1.128 1.080 -1.490
C11–H23 1.098 1.080 -0.543
C12–H24 1.077 1.080 0.126

COc1cccnc1C(C)C:

Energy above the relaxed shape: 8.395 eV

24
positions, forces
C 2.190 -0.628 -2.135 1.909 -5.734 -1.766
O 0.970 -0.414 -1.671 -4.297 2.034 4.316
C 0.748 -0.430 -0.188 9.060 -1.359 -3.306
C 1.921 -0.779 0.602 0.081 0.057 3.499
C 1.759 -0.685 2.114 1.138 -2.092 -3.204
C 0.459 -0.416 2.545 4.971 -1.133 -1.244
N -0.410 -0.216 1.668 -5.946 2.162 1.823
C -0.348 -0.023 0.404 0.872 -1.607 -0.603
C -1.404 0.290 -0.459 -6.208 4.410 5.509
C -1.387 1.847 -0.737 2.884 -1.921 6.978
C -2.811 -0.108 0.352 5.239 29.524 -10.089
H 2.420 -1.828 -1.819 0.180 2.786 -1.103
H 2.050 -0.626 -3.244 0.526 0.025 0.804
H 3.071 -0.083 -1.870 0.075 0.981 0.693
H 2.974 -1.136 0.314 -2.130 0.705 -0.246
H 2.480 -1.230 2.816 -0.634 1.404 -1.178
H 0.363 -0.528 3.557 -1.535 0.058 2.488
H -1.487 -0.175 -1.308 0.392 -2.703 -4.658
H -2.132 2.184 -1.231 -5.189 1.908 -3.547
H -0.511 2.047 -1.204 2.664 0.690 -1.705
H -1.332 2.539 0.255 -0.223 -1.998 -1.883
H -3.012 -0.842 0.524 -6.441 -25.897 5.675
H -3.674 0.450 -0.472 2.077 -2.187 2.045
H -3.006 0.605 1.133 0.533 -0.110 0.703

Bond to hydrogen, length, relaxed length, force on H away from its neighbour:
C1–H12 1.262 1.091 -2.892
C1–H13 1.118 1.083 -0.864
C1–H14 1.069 1.091 0.734
C4–H15 1.149 1.080 -2.110
C5–H16 1.144 1.079 -1.791
C6–H17 1.023 1.081 2.600
C9–H18 0.972 1.090 5.331
C10–H19 0.955 1.089 6.554
C10–H20 1.013 1.090 3.227
C10–H21 1.211 1.091 -2.695
C11–H22 0.780 1.089 27.273
C11–H23 1.317 1.091 -3.566
C11–H24 1.075 1.088 0.341

C=CCC1=CCC[C@@H]1C(N)=O:

Energy above the relaxed shape: 1.212 eV

24
positions, forces
C -2.478 -1.979 0.502 -1.075 0.187 -2.914
C -2.121 -0.757 0.843 1.156 0.082 1.819
C -1.678 0.332 -0.049 1.091 -0.665 -1.106
C -0.233 0.760 0.171 -1.809 1.427 0.368
C 0.110 2.069 0.323 1.897 -2.597 -0.357
C 1.608 2.169 0.428 1.157 -0.797 -0.388
C 2.009 0.643 0.680 3.904 1.480 0.367
C 0.921 -0.229 0.186 -1.290 0.286 -0.680
C 1.152 -0.726 -1.258 -0.433 -0.541 1.856
N 0.480 -1.884 -1.577 0.171 3.656 7.892
O 1.913 -0.110 -1.946 0.422 0.097 -1.554
H -2.660 -2.173 -0.605 0.318 -0.092 1.533
H -2.891 -2.635 1.214 -0.025 -0.957 0.616
H -1.955 -0.611 1.932 -0.357 0.321 -0.670
H -2.354 1.149 0.025 -0.349 0.973 0.264
H -1.745 0.010 -1.100 -0.160 -0.200 0.172
H -0.487 2.924 0.238 -1.117 0.798 0.012
H 2.100 2.503 -0.541 -0.718 -0.123 1.165
H 1.975 2.793 1.271 -0.255 -0.224 -0.628
H 2.223 0.541 1.770 -0.587 -0.182 -0.690
H 3.050 0.420 0.190 -1.998 0.346 0.681
H 0.713 -1.066 0.831 -0.135 -0.370 0.294
H -0.128 -2.294 -0.889 0.039 0.085 -0.142
H 0.490 -2.196 -2.402 0.156 -2.994 -7.909

Bond to hydrogen, length, relaxed length, force on H away from its neighbour:
C1–H12 1.139 1.084 -1.526
C1–H13 1.053 1.080 1.023
C2–H14 1.111 1.085 -0.668
C3–H15 1.063 1.093 0.988
C3–H16 1.101 1.093 -0.096
C5–H17 1.046 1.083 1.289
C6–H18 1.137 1.091 -1.340
C6–H19 1.111 1.090 -0.686
C7–H20 1.115 1.089 -0.770
C7–H21 1.172 1.086 -2.125
C8–H22 1.077 1.093 0.490
N10–H23 1.006 1.002 -0.155
N10–H24 0.882 1.003 8.458